# Geometry (calculated, isolated molecules, Å, at the energy minimum)

## C#C[C@H]1COCS[C@@H]1C(F)(F)F, C7H7F3OS

19
C7H7F3OS
F 1.6802 1.8376 2.0876
H -0.2890 -1.9004 -0.7213
H 1.2402 -0.4208 0.7452
C -0.2907 0.2562 -0.6356
O -1.9870 -1.2841 0.2750
C 0.4778 0.3594 0.6938
S -0.6644 0.1817 2.0976
F 2.2456 1.7705 0.0181
H -2.1578 -1.6309 2.2564
C 0.5832 0.3532 -1.8046
C 1.2055 1.6864 0.8479
H -1.0316 1.0566 -0.6591
F 0.4037 2.7243 0.5963
H -0.6109 -2.1468 1.5325
H 1.8972 0.3946 -3.6503
H -1.5616 -1.1288 -1.6843
C -1.0281 -1.0901 -0.7392
C -1.3880 -1.3759 1.5340
C 1.2759 0.3573 -2.7901

Rotational constants (GHz): 1.059, 0.804, 0.511

## CS(=O)(=O)C[C@H](CN)C(F)(F)F, C5H10F3NO2S

22
C5H10F3NO2S
F 0.4629 -2.0125 1.9029
F -1.3799 -2.4889 0.8986
H 1.7813 1.6248 2.0614
O 0.1626 2.0041 -1.3378
C 0.5204 0.1824 -3.1522
H -1.7097 0.0045 0.5621
H 0.2942 0.9116 -3.9266
H -0.6500 0.9831 2.5599
H 1.5528 0.1053 2.6002
C -0.6711 -0.2387 0.7983
O -1.7648 0.5805 -1.9746
H 0.1651 -0.8016 -3.4438
S -0.3596 0.7239 -1.7220
C 0.0993 -0.4821 -0.4977
H -0.1459 -1.4521 -0.9280
F -1.4148 -1.3614 2.7318
H 1.1700 -0.3948 -0.3212
N 1.3575 0.7371 1.8368
H 1.5849 0.1799 -2.9362
C -0.7479 -1.5291 1.5853
C -0.0775 0.9034 1.6328
H -0.2299 1.8204 1.0698

Rotational constants (GHz): 1.347, 0.518, 0.453

## O=C1N[C@H](Br)[C@H]1C1CC1, C6H8BrNO

17
C6H8BrNO
C -1.5063 0.0582 0.9700
H 0.3765 -2.1321 -0.4193
C 1.0470 -1.3187 -0.6728
C -1.5211 1.4151 0.3225
H -2.4738 1.8318 0.0355
C 0.4334 0.1006 -0.7678
H 2.6421 -1.2914 0.8873
O 1.6941 1.4166 1.0136
Br 2.0011 -1.9162 -2.2713
H -2.4479 -0.4455 1.1237
H -1.6807 -0.1536 -1.2190
H 0.6909 0.5977 -1.7017
C -1.0250 0.2234 -0.4455
N 1.8921 -0.8477 0.3832
H -0.7800 2.1243 0.6592
H -0.7678 -0.1096 1.7410
C 1.4255 0.4472 0.3612

Rotational constants (GHz): 2.321, 0.622, 0.540

## FC(F)(F)Oc1oc(C(F)(F)F)nc1Cl, C5ClF6NO2

15
C5ClF6NO2
C -0.4356 0.6046 -0.4081
C -2.6161 0.0119 -0.8511
C 0.0143 1.4357 0.5588
F -3.4893 0.1337 -1.8206
F 3.1260 -1.2858 -0.6683
F -3.0998 0.5564 0.2533
F 2.0808 -2.3020 0.9127
N 1.1991 0.9361 1.0633
F 3.4102 -0.6696 1.3795
O 0.4473 -0.4235 -0.5411
Cl -0.6865 2.8725 1.1092
C 1.3875 -0.1393 0.3804
C 2.5245 -1.1125 0.5072
F -2.3916 -1.2707 -0.6120
O -1.4707 0.6524 -1.2633

Rotational constants (GHz): 0.832, 0.332, 0.261

## OCC1=C[C@H](c2ccc(Cl)cc2)C1, C11H11ClO

24
C11H11ClO
C -2.0752 1.9259 -0.3889
C 0.9322 -0.1458 0.6645
H -2.8772 1.8937 -1.1114
C -0.9686 3.0575 1.4361
C 1.1604 -3.1109 -1.3439
H 0.7666 2.0785 2.2180
C -1.9845 2.9943 0.4957
H -0.9155 3.8935 2.1175
H -0.5125 -3.8669 -0.7289
H -0.1983 -2.1376 1.3092
H 0.8807 -2.8761 -2.3776
Cl -3.1631 4.2618 0.4230
H 2.7467 -0.4437 -0.6470
H -1.2035 0.0731 -1.0030
C -0.0280 2.0326 1.4847
H 1.6358 0.0513 1.4746
C 1.6584 -0.5015 -0.6836
C 1.0623 -1.8838 -0.5129
H 1.2944 0.0665 -1.5398
C -1.1304 0.9119 -0.3223
H 2.1919 -3.4644 -1.3691
C -0.0916 0.9506 0.6105
C 0.4309 -1.5795 0.6302
O 0.3877 -4.1811 -0.8355

Rotational constants (GHz): 2.146, 0.267, 0.250

## C[P@](CF)C[C@H]1OCCC[C@H]1OC[C@@H]1CCCOC1, C14H26FO3P

45
C14H26FO3P
C -2.3083 1.0548 0.1925
H 3.7900 -1.6325 3.6301
C -2.4306 3.7612 -0.7594
C 2.1722 -0.2378 0.4650
H 0.8798 -4.4123 0.3348
C -1.6503 0.2054 -0.8801
C -0.2980 -3.3194 -1.1236
H 2.4321 0.6280 -0.1500
H 5.0086 0.8022 2.7069
F 3.1649 1.6107 2.6262
H -2.8437 4.2613 0.1273
H 0.6347 -2.3432 -2.8032
H -1.0874 -3.1170 -0.3989
H -4.1656 2.0459 0.5913
O 1.4043 -2.4711 0.3776
C 0.9936 -3.5984 -0.3779
H 1.7870 -3.8680 -1.0884
C -1.3877 2.1909 0.6231
C 1.6540 -1.3374 -0.4382
H -4.2795 0.8507 -0.6889
H 2.2862 -0.7156 3.3848
H -0.5863 -4.1981 -1.7022
H 4.5380 1.5223 1.1558
H -0.3991 1.8142 0.8735
C 0.4098 -0.9253 -1.2213
H 2.4624 -2.3420 2.6956
H -3.0607 2.3512 -2.2392
H 2.4263 -1.6001 -1.1777
C 4.1935 0.9111 1.9905
C 2.9835 -1.4175 2.9297
O -1.2056 3.1383 -0.4167
C -3.6432 1.6363 -0.2773
H -2.1910 4.5211 -1.5002
H -2.4771 0.4077 1.0572
H -1.8078 2.6926 1.5044
H -1.0286 -1.8468 -2.5478
C -0.1054 -2.1114 -2.0318
H -2.3718 -0.5197 -1.2744
H -4.3780 3.2584 -1.5096
H 1.3898 0.0694 1.1578
O -0.5463 -0.4543 -0.2923
C -3.4336 2.7547 -1.2961
H -1.3077 0.8340 -1.7095
P 3.6925 -0.7494 1.3773
H 0.6901 -0.1050 -1.8963

Rotational constants (GHz): 0.414, 0.206, 0.150